## Enthalpies of homolysis, computed (gas phase, 298.15 K, from a machine-learned potential, ±2 kJ/mol)

### O=C(O)N1CCN(C(F)(F)F)CC1

bond: radicals formed | enthalpy of homolysis (kJ/mol)
- C-H: O=C(O)N1[CH]CN(C(F)(F)F)CC1 + hydrogen atom, [H] | 397.3
- C-H: O=C(O)N1C[CH]N(C(F)(F)F)CC1 + hydrogen atom, [H] | 404.6
- C-N: O=C(O)N1CC[N]CC1 + F[C](F)F | 405.3
- C-N: O=[C]O + FC(F)(F)N1CC[N]CC1 | 408.2
- C-O: O=[C]N1CCN(C(F)(F)F)CC1 + hydroxyl radical, [OH] | 453.0
- O-H: [O]C(=O)N1CCN(C(F)(F)F)CC1 + hydrogen atom, [H] | 455.2
- C-F: O=C(O)N1CCN([C](F)F)CC1 + fluorine atom, [F] | 524.1

### O=C(O)N1CCN(C2CC2)CC1

- C-N: O=C(O)N1CC[N]CC1 + [CH]1CC1 | 359.7
- C-H: O=C(O)N1C[CH]N(C2CC2)CC1 + hydrogen atom, [H] | 365.0
- C-H: O=C(O)N1[CH]CN(C2CC2)CC1 + hydrogen atom, [H] | 370.7
- C-N: O=[C]O + C1CN(C2CC2)CC[N]1 | 382.0
- C-H: O=C(O)N1CCN([C]2CC2)CC1 + hydrogen atom, [H] | 391.9
- C-O: O=[C]N1CCN(C2CC2)CC1 + hydroxyl radical, [OH] | 424.0
- O-H: [O]C(=O)N1CCN(C2CC2)CC1 + hydrogen atom, [H] | 424.8
- C-H: O=C(O)N1CCN(C2[CH]C2)CC1 + hydrogen atom, [H] | 431.6